# Reaction thermochemistry (computed, isolated molecules, 298.15 K, ±3 kJ/mol)

| reaction | type | ΔH (kJ/mol) |
| --- | --- | --- |
| C=Cc1ncc(OC)cn1 + BrBr (bromine) -> COc1cnc(C(Br)CBr)nc1 | addition of bromine to the C=C bond | -112 |
| C=Cc1ncc(OC)cn1 + O (water) -> COc1cnc(CCO)nc1 | addition of water to the C=C bond | -38 |
| COCC=CC(=O)CN + C (methane) -> CCN (ethylamine) + COCC=CC=O | exchange of groups with methane | 38 |
| COCC=CC(=O)CN + ClCl (chlorine) -> COCC=CC(=O)C(N)Cl + Cl (hydrogen chloride) | chlorination of a saturated carbon | -136 |